Enthalpies of isomers (computed, isolated molecules, 298.15 K):

C11H16O2 (±1 kJ/mol)

isomer	relative enthalpy (kJ/mol)
C=CC/C=C\[C@@H](CC(C)=O)OC=C	3
C=CC/C=C/[C@@H](CC(C)=O)OC=C	0

C6H7NO5 (±0.9 kJ/mol)

isomer	relative enthalpy (kJ/mol)
CC(=O)/C=C\C(=O)OC[N+](=O)[O-]	13
CC(=O)/C=C/C(=O)OC[N+](=O)[O-]	0

C15H21ClN2O2S (±1.3 kJ/mol)

isomer	relative enthalpy (kJ/mol)
O=C[C@@H]1CC[C@H](Sc2nnoc2Cl)C[C@@H]2CCCC[C@H]2C1	0
O=C[C@@H]1CC[C@@H](Sc2nnoc2Cl)C[C@@H]2CCCC[C@H]2C1	3
O=C[C@@H]1CC[C@H](Sc2nnoc2Cl)C[C@@H]2CCCC[C@@H]2C1	8
O=C[C@@H]1CC[C@@H](Sc2nnoc2Cl)C[C@@H]2CCCC[C@@H]2C1	4

C9H18N2O (±0.9 kJ/mol)

isomer	relative enthalpy (kJ/mol)
CN[C@@H]1C[C@]2(C)COC[C@H]2CN1	19
CN[C@@H]1C[C@]2(C)COC[C@@H]2CN1	0
CN[C@@H]1C[C@@]2(C)COC[C@H]2CN1	1
CN[C@@H]1C[C@@]2(C)COC[C@@H]2CN1	27

C4H4BrF3O2 (±1.9 kJ/mol)

isomer	relative enthalpy (kJ/mol)
O=C[C@@H](Br)COC(F)(F)F	11
O=C(CBr)COC(F)(F)F	0
O/C(=C\Br)COC(F)(F)F	26

C15H16O2 (±1.1 kJ/mol)

isomer	relative enthalpy (kJ/mol)
Cc1ccc(/C=C/C=C\C=C\CC(=O)O)cc1	6
Cc1ccc(/C=C/C=C\C=C/CC(=O)O)cc1	9
Cc1ccc(/C=C/C=C/C=C/CC(=O)O)cc1	0
Cc1ccc(/C=C/C=C/C=C\CC(=O)O)cc1	4